**Conformers, computed (gas phase, atoms numbered as in the SMILES, hydrogens last, machine-learned potential, ±0.4 kJ/mol)**

C=C(C)CC(=O)OC(=O)CS(C)(=O)=O:

conformer	shape	energy above the lowest (kJ/mol)
1	C1-C2-C4-C5 112°; C2-C4-C5-O6 -8°; C4-C5-O7-C8 157°; C5-O7-C8-O9 152°; O7-C8-C10-S11 -64°	0.0
2	C1-C2-C4-C5 -120°; C2-C4-C5-O6 -114°; C4-C5-O7-C8 167°; C5-O7-C8-O9 -53°; O7-C8-C10-S11 -79°	0.5
3	C1-C2-C4-C5 115°; C2-C4-C5-O6 -15°; C4-C5-O7-C8 -80°; C5-O7-C8-O9 -7°; O7-C8-C10-S11 -105°	1.2
4	C1-C2-C4-C5 -123°; C2-C4-C5-O6 -125°; C4-C5-O7-C8 -172°; C5-O7-C8-O9 -141°; O7-C8-C10-S11 94°	4.6
5	C1-C2-C4-C5 89°; C2-C4-C5-O6 83°; C4-C5-O7-C8 158°; C5-O7-C8-O9 137°; O7-C8-C10-S11 -99°	5.3

FC(F)(F)O[C@]1(O[C@]23CNCC[C@@H]2CCO3)CCCOC1:

conformer	shape	energy above the lowest (kJ/mol)
1	F1-C2-O5-C6 -163°; C2-O5-C6-O7 78°; O5-C6-O7-C8 83°; C6-O7-C8-C9 -62°	0.0
2	F1-C2-O5-C6 -58°; C2-O5-C6-O7 -168°; O5-C6-O7-C8 79°; C6-O7-C8-C9 -60°; hydrogen bond N10-H···O5 2.25 Å	5.3
3	F1-C2-O5-C6 -162°; C2-O5-C6-O7 83°; O5-C6-O7-C8 70°; C6-O7-C8-C9 -74°	6.0
4	F1-C2-O5-C6 66°; C2-O5-C6-O7 -159°; O5-C6-O7-C8 -77°; C6-O7-C8-C9 -99°	10.2
5	F1-C2-O5-C6 50°; C2-O5-C6-O7 -108°; O5-C6-O7-C8 67°; C6-O7-C8-C9 -84°	13.3

FC(F)(F)O[C@]1(O[C@@]23CNCC[C@H]2CCO3)CCCOC1:

conformer	shape	energy above the lowest (kJ/mol)
1	F1-C2-O5-C6 -42°; C2-O5-C6-O7 76°; O5-C6-O7-C8 89°; C6-O7-C8-C9 84°	0.0
2	F1-C2-O5-C6 39°; C2-O5-C6-O7 -73°; O5-C6-O7-C8 -89°; C6-O7-C8-C9 59°	0.8
3	F1-C2-O5-C6 -35°; C2-O5-C6-O7 75°; O5-C6-O7-C8 58°; C6-O7-C8-C9 63°	8.4
4	F1-C2-O5-C6 -81°; C2-O5-C6-O7 42°; O5-C6-O7-C8 -157°; C6-O7-C8-C9 84°	9.4
5	F1-C2-O5-C6 -55°; C2-O5-C6-O7 -170°; O5-C6-O7-C8 84°; C6-O7-C8-C9 106°	11.6

FC(F)(F)O[C@]1(O[C@@]23CNCC[C@@H]2CCO3)CCCOC1:

conformer	shape	energy above the lowest (kJ/mol)
1	F1-C2-O5-C6 163°; C2-O5-C6-O7 -70°; O5-C6-O7-C8 -73°; C6-O7-C8-C9 60°; O5 on C6 axial; O7 on C6 equatorial; O7 on C8 equatorial; O16 on C8 axial; C14 on C13 equatorial	0.0
2	F1-C2-O5-C6 -39°; C2-O5-C6-O7 75°; O5-C6-O7-C8 76°; C6-O7-C8-C9 93°; O5 on C6 axial; O7 on C6 equatorial; O7 on C8 equatorial; O16 on C8 axial; C14 on C13 equatorial	7.0
3	F1-C2-O5-C6 -79°; C2-O5-C6-O7 -76°; O5-C6-O7-C8 -77°; C6-O7-C8-C9 54°	11.3
4	F1-C2-O5-C6 80°; C2-O5-C6-O7 80°; O5-C6-O7-C8 43°; C6-O7-C8-C9 58°; hydrogen bond N10-H···O20 2.19 Å	17.7

COCNC(=O)c1cccc(S(C)(=O)=O)c1:

conformer	shape	energy above the lowest (kJ/mol)
1	C1-O2-C3-N4 70°; O2-C3-N4-C5 -99°; C3-N4-C5-O6 -4°; N4-C5-C7-C8 -159°; C10-C11-S12-C13 -87°	0.0
2	C1-O2-C3-N4 -70°; O2-C3-N4-C5 102°; C3-N4-C5-O6 5°; N4-C5-C7-C8 -156°; C10-C11-S12-C13 -87°	0.6
3	C1-O2-C3-N4 69°; O2-C3-N4-C5 -102°; C3-N4-C5-O6 -6°; N4-C5-C7-C8 169°; C10-C11-S12-C13 -86°	2.3
4	C1-O2-C3-N4 177°; O2-C3-N4-C5 -95°; C3-N4-C5-O6 -173°; N4-C5-C7-C8 -144°; C10-C11-S12-C13 -99°	9.0

N#Cc1ccc2cccc(C3CC3)c2c1:

conformer	shape	energy above the lowest (kJ/mol)
1	C9-C10-C11-C12 -33°	0.0
2	C9-C10-C11-C12 -142°	16.2